Tautomers (calculated, isolated molecules, 298.15 K, ±0.4 kcal/mol):

tautomer A	tautomer B	ΔH (A to B) (kcal/mol)	ΔG (A to B) (kcal/mol)
C=CCC(=O)SCCO	C=CC=C(O)SCCO	11.7	12.4